Computed bond strengths (isolated molecules, 298.15 K, some bonds left out, ±2 kJ/mol):

NC(=O)COC(=O)C(N)N

bond: radicals formed | bond dissociation enthalpy (kJ/mol)
C-N: amino radical ([NH2]) + NC(N)C(=O)OC[C]=O | 422.1
C-C: N[C]=O + [CH2]OC(=O)C(N)N | 365.5
C-O: NC(=O)C[O] + NC(N)[C]=O | 412.4
C-C: NC(=O)CO[C]=O + N[CH]N | 364.7
C-N: N[CH]C(=O)OCC(N)=O + amino radical ([NH2]) | 293.0
N-H: [NH]C(=O)COC(=O)C(N)N + hydrogen atom ([H]) | 476.2
C-H: NC(=O)[CH]OC(=O)C(N)N + hydrogen atom ([H]) | 396.6
C-H: N[C](N)C(=O)OCC(N)=O + hydrogen atom ([H]) | 315.2
N-H: [NH]C(N)C(=O)OCC(N)=O + hydrogen atom ([H]) | 423.8

C=NCS

C-N: C=[N] + [CH2]S | 277.3
C-S: [CH2]N=C + sulfanyl radical ([SH]) | 257.8
C-H: [CH]=NCS + hydrogen atom ([H]) | 408.8
C-H: C=N[CH]S + hydrogen atom ([H]) | 339.3
S-H: C=NC[S] + hydrogen atom ([H]) | 365.9

Cc1cccc(OCC2CC2)c1

C-C: methyl radical ([CH3]) + [c]1cccc(OCC2CC2)c1 | 430.7
C-O: Cc1c[c]ccc1 + [O]CC1CC1 | 423.8
C-O: Cc1cccc([O])c1 + [CH2]C1CC1 | 267.8
C-C: [CH2]Oc1cccc(C)c1 + [CH]1CC1 | 406.0
C-H: [CH2]c1cccc(OCC2CC2)c1 + hydrogen atom ([H]) | 376.6
C-H: Cc1[c]ccc(OCC2CC2)c1 + hydrogen atom ([H]) | 474.8
C-H: Cc1c[c]cc(OCC2CC2)c1 + hydrogen atom ([H]) | 469.6
C-H: Cc1cc[c]c(OCC2CC2)c1 + hydrogen atom ([H]) | 471.9
C-H: Cc1cccc(O[CH]C2CC2)c1 + hydrogen atom ([H]) | 395.2
C-H: Cc1cccc(OC[C]2CC2)c1 + hydrogen atom ([H]) | 451.3
C-H: Cc1cccc(OCC2[CH]C2)c1 + hydrogen atom ([H]) | 455.8
C-H: Cc1[c]c(OCC2CC2)ccc1 + hydrogen atom ([H]) | 470.4

C#CCC(C)CC(F)(F)F

C-C: [C]#C + [CH2]C(C)CC(F)(F)F | 527.6
C-C: C#C[CH2] + C[CH]CC(F)(F)F | 323.3
C-C: C#CC[CH]CC(F)(F)F + methyl radical ([CH3]) | 374.8
C-C: C#CC[CH]C + [CH2]C(F)(F)F | 385.0
C-C: C#CCC([CH2])C + F[C](F)F | 422.7
C-F: C#CCC(C)C[C](F)F + fluorine atom ([F]) | 530.5
C-H: [C]#CCC(C)CC(F)(F)F + hydrogen atom ([H]) | 557.4
C-H: C#C[CH]C(C)CC(F)(F)F + hydrogen atom ([H]) | 376.8
C-H: C#CC[C](C)CC(F)(F)F + hydrogen atom ([H]) | 407.5
C-H: C#CCC([CH2])CC(F)(F)F + hydrogen atom ([H]) | 428.3
C-H: C#CCC(C)[CH]C(F)(F)F + hydrogen atom ([H]) | 427.6

C=Cc1csc(N(C)C)n1

C-C: vinyl radical ([CH]=C) + CN(C)c1n[c]cs1 | 500.5
C-N: C=Cc1cs[c]n1 + C[N]C | 416.9
C-N: C=Cc1csc([N]C)n1 + methyl radical ([CH3]) | 293.5
C-H: [CH]=Cc1csc(N(C)C)n1 + hydrogen atom ([H]) | 470.5
C-H: C=[C]c1csc(N(C)C)n1 + hydrogen atom ([H]) | 443.1
C-H: C=Cc1[c]sc(N(C)C)n1 + hydrogen atom ([H]) | 494.7
C-H: [CH2]N(C)c1nc(C=C)cs1 + hydrogen atom ([H]) | 385.8

CC(=O)OC1CC(=O)N(C(C)=O)C1

C-C: methyl radical ([CH3]) + CC(=O)N1CC(O[C]=O)CC1=O | 399.0
C-O: acetyl radical (C[C]=O) + CC(=O)N1CC([O])CC1=O | 423.5
C-O: CC([O])=O + CC(=O)N1C[CH]CC1=O | 368.7
C-N: CC(=O)OC1C[N]C(=O)C1 + acetyl radical (C[C]=O) | 417.5
C-C: CC(=O)OC1CC(=O)N([C]=O)C1 + methyl radical ([CH3]) | 382.2
C-H: [CH2]C(=O)OC1CC(=O)N(C(C)=O)C1 + hydrogen atom ([H]) | 412.4
C-H: CC(=O)O[C]1CC(=O)N(C(C)=O)C1 + hydrogen atom ([H]) | 416.6
C-H: CC(=O)OC1[CH]C(=O)N(C(C)=O)C1 + hydrogen atom ([H]) | 404.8
C-H: [CH2]C(=O)N1CC(OC(C)=O)CC1=O + hydrogen atom ([H]) | 409.3
C-H: CC(=O)OC1[CH]N(C(C)=O)C(=O)C1 + hydrogen atom ([H]) | 398.0

C#CC1CCCC(CO)O1

C-C: [C]#C + OCC1CCC[CH]O1 | 503.7
C-C: C#CC1CCC[CH]O1 + [CH2]O | 365.4
C-O: C#CC1CCCC([CH2])O1 + hydroxyl radical ([OH]) | 404.0
C-H: [C]#CC1CCCC(CO)O1 + hydrogen atom ([H]) | 555.9
C-H: C#C[C]1CCCC(CO)O1 + hydrogen atom ([H]) | 360.1
C-H: C#CC1[CH]CCC(CO)O1 + hydrogen atom ([H]) | 424.1
C-H: C#CC1C[CH]CC(CO)O1 + hydrogen atom ([H]) | 415.4
C-H: C#CC1CC[CH]C(CO)O1 + hydrogen atom ([H]) | 422.3
C-H: C#CC1CCC[C](CO)O1 + hydrogen atom ([H]) | 404.8
C-H: C#CC1CCCC([CH]O)O1 + hydrogen atom ([H]) | 399.6
O-H: C#CC1CCCC(C[O])O1 + hydrogen atom ([H]) | 446.0

ClCC1C=C1

C-Cl: chlorine atom ([Cl]) + [CH2]C1C=C1 | 339.0
C-C: [CH2]Cl + [CH]1C=C1 | 376.1
C-H: Cl[CH]C1C=C1 + hydrogen atom ([H]) | 395.2
C-H: ClC[C]1C=C1 + hydrogen atom ([H]) | 408.6
C-H: ClCC1[C]=C1 + hydrogen atom ([H]) | 455.2